Proton affinities (computed, gas phase, 298.15 K, ±1.8 kJ/mol)

NCNCC(N)=O

ion formed: atom; proton affinity (kJ/mol)
NC(=O)CNC[NH3+]: N; 980
NC[NH2+]CC(N)=O: N; 957

NCNCC=O

[NH3+]CNCC=O: N; 954
NC[NH2+]CC=O: N; 935

NCNCO

[NH3+]CNCO: N; 948
NC[NH2+]CO: N; 929

O=C(O)CNCBr

O=C(O)C[NH2+]CBr: N; 866
OC(=[OH+])CNCBr: O; 816

O=C(O)CNCS

O=C(O)C[NH2+]CS: N; 902

O=CCNCC(F)(F)F

O=CC[NH2+]CC(F)(F)F: N; 873

O=CCNCC1CC1

O=CC[NH2+]CC1CC1: N; 940

O=CCNCCl

O=CC[NH2+]CCl: N; 865

O=CCNCF

O=CC[NH2+]CF: N; 861
[OH+]=CCNCF: O; 814

O=CCNC[N+](=O)[O-]

O=CC[NH2+]C[N+](=O)[O-]: N; 838

O=[N+]([O-])CNCC1CC1

O=[N+]([O-])C[NH2+]CC1CC1: N; 867

O=[N+]([O-])CNCF

O=[N+]([O-])C[NH2+]CF: N; 797